**Calculated proton affinities (gas phase, 298.15 K, machine-learned potential, ±0.6 kcal/mol)**

C=Cc1nc2ccc(OC(C)=O)cc2[nH]1:

ion formed: atom | proton affinity (kcal/mol)
C=Cc1[nH]c2cc(OC(C)=O)ccc2[nH+]1: N | 231.0
C=Cc1nc2ccc(OC(C)=[OH+])cc2[nH]1: O | 204.0
C=Cc1nc2ccc([OH+]C(C)=O)cc2[nH]1: O | 185.0

C=Cc1nc2ccc(OC)cc2[nH]1:

C=Cc1[nH]c2cc(OC)ccc2[nH+]1: N | 233.2
C=Cc1nc2ccc([OH+]C)cc2[nH]1: O | 191.5